Vibrations, calculated (gas phase, harmonic):

**O=C(O)C/C=C/C=N\c1ccc(Cl)cc1, C11H10ClNO2**

Harmonic vibrations (cm^-1): 19, 25, 31, 58, 74, 130, 151, 178, 245, 270, 312, 343, 378, 388, 417, 487, 519, 527, 560, 615, 639, 648, 656, 680, 745, 811, 817, 835, 860, 898, 956, 960, 970, 977, 1009, 1032, 1103, 1117, 1118, 1147, 1168, 1186, 1216, 1220, 1285, 1294, 1318, 1322, 1331, 1408, 1431, 1433, 1456, 1522, 1614, 1639, 1668, 1706, 1821, 3037, 3108, 3115, 3166, 3179, 3189, 3198, 3211, 3214, 3770
Zero-point energy: 5.141 eV
Entropy at 298.15 K (vibrations below 60 cm^-1 counted as 60): 506.8 J/(mol K)
Rotational constants (GHz): 0.963, 0.187, 0.166

**O=C(O)C/C=C\C=N\c1ccc(Cl)cc1, C11H10ClNO2**

Harmonic vibrations (cm^-1): 34, 42, 65, 84, 121, 163, 174, 211, 242, 294, 309, 365, 399, 421, 468, 473, 510, 537, 602, 639, 645, 704, 726, 763, 781, 832, 846, 893, 906, 933, 943, 963, 982, 1001, 1009, 1024, 1032, 1066, 1122, 1125, 1175, 1192, 1247, 1269, 1301, 1306, 1310, 1325, 1389, 1434, 1450, 1475, 1494, 1527, 1618, 1632, 1650, 1684, 1835, 3068, 3069, 3142, 3168, 3187, 3191, 3195, 3214, 3218, 3284
Zero-point energy: 5.176 eV
Entropy at 298.15 K (vibrations below 60 cm^-1 counted as 60): 488.1 J/(mol K)
Rotational constants (GHz): 1.388, 0.210, 0.190